# Vibrations, calculated (gas phase, harmonic)

## Fc1ccc([C@H]2CCCO2)cc1, C10H11FO

Frequencies (harmonic, cm-1): 27, 45, 95, 182, 220, 280, 330, 396, 421, 442, 520, 535, 597, 641, 710, 717, 776, 831, 840, 853, 894, 900, 946, 951, 956, 970, 983, 1033, 1051, 1106, 1108, 1124, 1172, 1192, 1198, 1240, 1260, 1270, 1304, 1317, 1322, 1326, 1354, 1375, 1396, 1442, 1491, 1502, 1536, 1550, 1644, 1659, 3019, 3040, 3060, 3064, 3099, 3122, 3130, 3170, 3205, 3215, 3218
Zero-point energy: 119.2 kcal/mol
Entropy at 298.15 K (vibrations below 60 cm^-1 counted as 60): 414.7 J/(mol K)
Rotational constants (GHz): 2.520, 0.509, 0.472

## N#CC[C@H]1CCCO1, C6H9NO

Frequencies (harmonic, cm-1): 70, 90, 143, 248, 336, 366, 378, 576, 641, 724, 788, 868, 884, 904, 943, 966, 1003, 1028, 1099, 1121, 1131, 1205, 1218, 1248, 1277, 1328, 1330, 1343, 1360, 1397, 1406, 1468, 1495, 1508, 1532, 2299, 3009, 3030, 3068, 3071, 3079, 3117, 3121, 3124, 3139
Zero-point energy: 90.7 kcal/mol
Entropy at 298.15 K (vibrations below 60 cm^-1 counted as 60): 361.7 J/(mol K)
Rotational constants (GHz): 3.329, 1.711, 1.550